## Computed geometry (gas phase, Å, at the energy minimum)

21
C8H9NO3
H 0.2669 0.9288 -4.7549
H -0.8242 1.5307 -3.4879
C -0.0140 -0.5316 1.0452
C 0.1756 -0.2241 -1.7271
O -0.4286 1.3281 3.3051
H -0.0090 -1.7269 2.7324
H -0.4636 0.1844 5.2697
C -0.1307 0.7284 0.4750
H 0.9340 1.7746 -3.3420
H 0.4568 -2.3426 -1.7933
C -0.2960 0.1332 3.4170
O 0.2809 -0.1784 -3.0834
H -0.2945 1.5885 1.1020
C -0.0352 0.8790 -0.9100
O -0.3267 -0.5070 4.6143
N -0.0997 -0.7735 2.4301
C 0.1991 -1.6388 0.2185
C 0.2928 -1.4898 -1.1510
H -0.1308 1.8697 -1.3263
H 0.2916 -2.6253 0.6550
C 0.1552 1.0928 -3.6885
SMILES: COc1ccc(NC(=O)O)cc1